**Conformers of C1CC[C@@H]2CC[C@@H]3CCCC[C@@H]3[C@@H]2NC1 (calculated, isolated molecules, atoms numbered as in the SMILES, hydrogens last, ±0.1 kcal/mol)**

conformer	shape	energy above the lowest (kcal/mol)
1	C3 on C4 equatorial; C8 on C7 axial; C11 on C12 equatorial; N14 on C13 axial; C6 on C7 equatorial; C13 on C12 axial	0.00
2	C3 on C4 equatorial; C8 on C7 axial; C11 on C12 equatorial; N14 on C13 axial; C6 on C7 equatorial; C13 on C12 axial	1.40
3	differs in other angles	2.74
4	differs in other angles	5.77
5	differs in other angles	6.31